Geometry, computed (gas phase, Å, at the energy minimum)

Cc1ccc(/C=C/OCN)cc1, C10H13NO

25
Cc1ccc(/C=C/OCN)cc1 C10H13NO
C 2.22 -3.91 -1.26
C 1.53 -2.65 -0.81
C 1.27 -1.61 -1.71
C 0.62 -0.46 -1.31
C 0.19 -0.29 0.01
C -0.51 0.91 0.48
C -1.18 1.74 -0.33
O -1.85 2.87 0.00
C -1.80 3.24 1.38
N -2.49 4.47 1.60
C 0.47 -1.32 0.92
C 1.12 -2.48 0.51
H 2.98 -3.69 -2.00
H 2.69 -4.41 -0.42
H 1.51 -4.60 -1.71
H 1.60 -1.71 -2.74
H 0.47 0.34 -2.03
H -0.49 1.09 1.55
H -1.26 1.55 -1.40
H -0.76 3.35 1.68
H -2.27 2.45 1.97
H -3.46 4.39 1.33
H -2.08 5.21 1.06
H 0.16 -1.21 1.95
H 1.32 -3.26 1.24

Rotational constants (GHz): 4.073, 0.322, 0.301

C#CCC(=O)/C=C/CC#N, C8H7NO

17
C#CCC(=O)/C=C/CC#N C8H7NO
C -2.54 1.70 -1.18
C -2.44 0.92 -0.27
C -2.28 -0.05 0.81
C -1.07 -0.96 0.60
O -1.17 -2.16 0.73
C 0.21 -0.29 0.26
C 1.31 -1.02 0.05
C 2.66 -0.47 -0.30
C 2.70 0.99 -0.38
N 2.71 2.14 -0.43
H -2.64 2.39 -1.98
H -3.16 -0.69 0.91
H -2.13 0.48 1.75
H 0.22 0.79 0.18
H 1.24 -2.10 0.12
H 3.40 -0.80 0.43
H 2.98 -0.87 -1.27

Rotational constants (GHz): 1.809, 0.816, 0.592

CC(C)c1ccc(C(N)=O)nc1, C9H12N2O

24
CC(C)c1ccc(C(N)=O)nc1 C9H12N2O
C 0.88 -1.49 -2.45
C 0.29 -0.13 -2.09
C -1.03 0.10 -2.82
C 0.13 0.01 -0.60
C -0.71 -0.82 0.14
C -0.82 -0.64 1.51
C -0.09 0.38 2.10
C -0.20 0.59 3.59
N 0.56 1.60 4.06
O -0.91 -0.12 4.28
N 0.72 1.19 1.42
C 0.81 1.00 0.11
H 1.83 -1.66 -1.95
H 1.04 -1.56 -3.53
H 0.20 -2.29 -2.17
H 1.00 0.64 -2.41
H -1.45 1.08 -2.57
H -0.89 0.05 -3.90
H -1.76 -0.66 -2.54
H -1.27 -1.61 -0.35
H -1.46 -1.26 2.13
H 0.54 1.81 5.04
H 1.12 2.13 3.41
H 1.47 1.68 -0.43

Rotational constants (GHz): 2.638, 0.461, 0.428

CS(=O)(=O)c1ccc(C(N)=O)cc1O, C8H9NO4S

23
CS(=O)(=O)c1ccc(C(N)=O)cc1O C8H9NO4S
C -3.41 -0.57 0.13
S -2.30 -0.31 1.47
O -2.33 -1.47 2.31
O -2.60 0.99 2.03
C -0.73 -0.20 0.70
C -0.00 -1.38 0.50
C 1.20 -1.35 -0.17
C 1.70 -0.13 -0.63
C 3.02 -0.14 -1.35
N 3.73 1.02 -1.33
O 3.40 -1.14 -1.95
C 1.00 1.05 -0.42
C -0.23 1.03 0.25
O -0.86 2.21 0.40
H -3.15 -1.50 -0.37
H -4.41 -0.62 0.56
H -3.34 0.27 -0.56
H -0.41 -2.30 0.88
H 1.77 -2.25 -0.35
H 4.65 0.98 -1.72
H 3.54 1.71 -0.63
H 1.35 2.00 -0.79
H -1.60 2.09 1.03

Rotational constants (GHz): 1.527, 0.339, 0.298

C#CN1[C@H](B(O)O)C[C@H]1C(F)F, C6H8BF2NO2

20
C#CN1[C@H](B(O)O)C[C@H]1C(F)F C6H8BF2NO2
C 2.26 1.69 1.26
C 1.52 1.01 0.59
N 0.74 0.22 -0.18
C -0.18 -0.81 0.41
B 0.44 -2.27 0.42
O 1.61 -2.51 -0.21
O -0.19 -3.34 0.99
C -1.19 -0.48 -0.72
C -0.34 0.77 -1.03
C -0.93 2.06 -0.52
F -1.94 2.43 -1.35
F -1.46 1.89 0.72
H 2.91 2.29 1.85
H -0.57 -0.48 1.38
H 1.96 -1.69 -0.58
H -1.00 -3.11 1.44
H -2.21 -0.28 -0.41
H -1.18 -1.20 -1.54
H -0.03 0.93 -2.06
H -0.21 2.88 -0.46

Rotational constants (GHz): 1.433, 0.617, 0.506